Computed torsional energies (gas phase, the rest relaxed at each angle, atoms numbered as in the SMILES, hydrogens last, ±0.4 kJ/mol)

**Fc1ccc(/C=C/Cl)cc1**

C4-C5-C6-C7 angle (degrees): torsional energy (kJ/mol)
-150: 0.5
-120: 6.7
-90: 12.5
-60: 6.8
-30: 0.5
0: 0.1
30: 0.5
60: 6.8
90: 12.5
120: 6.7
150: 0.5
180: 0.1

**CC1(OC(F)(F)F)OCCO1**

C1-C2-O3-C4 angle (degrees): torsional energy (kJ/mol)
-150: 9.3
-120: 4.2
-90: 0.0
-60: 5.1
-30: 6.9
0: 12.4
30: 6.9
60: 5.1
90: 0.0
120: 4.2
150: 9.3
180: 9.6

**C[S@@](=O)c1ccc([N+](=O)[O-])[nH]1**

C1-S2-C4-C5 angle (degrees): torsional energy (kJ/mol)
-150: 19.2
-120: 14.0
-90: 12.9
-60: 13.7
-30: 14.2
0: 13.1
30: 7.5
60: 1.0
90: 0.8
120: 6.9
150: 14.6
180: 21.0

**O=CCC(F)F**

O1-C2-C3-C4 angle (degrees): torsional energy (kJ/mol)
-150: 0.0
-120: 1.2
-90: 5.7
-60: 11.8
-30: 11.5
0: 9.3
30: 11.5
60: 11.8
90: 5.7
120: 1.2
150: 0.0
180: 0.7

**CC(=O)[C@@H]1C(=O)N[C@@H]1C(C)(C)C**

C1-C2-C4-C5 angle (degrees): torsional energy (kJ/mol)
-150: 13.7
-120: 15.3
-90: 9.9
-60: 3.2
-30: 1.9
0: 0.0
30: 12.0
60: 29.1
90: 40.8
120: 48.2
150: 38.5
180: 20.3